Geometry and vibrations, computed (gas phase, Å, at the energy minimum):

CC(C)(C)[C@]1(F)N[C@@H]1F, C6H11F2N

20
C6H11F2N
C -0.463 1.633 -0.599
H 0.249 2.338 -1.028
H 0.716 1.331 1.875
H 1.854 0.442 -1.507
C 0.285 0.417 -0.054
H -0.678 -2.256 1.688
F -1.334 -1.984 -1.387
C -1.491 -1.621 -0.090
H 1.986 1.526 0.663
N -0.384 -1.920 0.780
H 1.767 -0.033 1.462
H -2.502 -1.800 0.247
F -1.428 0.054 1.570
H -1.161 1.338 -1.383
C -0.726 -0.537 0.541
H 0.448 -0.493 -2.026
H -1.017 2.143 0.187
H 1.554 -1.164 -0.827
C 1.244 0.836 1.062
C 1.079 -0.249 -1.175

Vibrational wavenumbers, cm⁻¹: 50, 160, 217, 230, 258, 269, 277, 303, 341, 359, 379, 451, 502, 550, 619, 635, 845, 848, 948, 956, 963, 971, 991, 1045, 1051, 1078, 1121, 1213, 1225, 1259, 1269, 1297, 1382, 1401, 1405, 1433, 1485, 1490, 1497, 1500, 1511, 1514, 1539, 3036, 3038, 3049, 3112, 3114, 3125, 3126, 3128, 3146, 3188, 3552
Zero-point energy: 105.0 kcal/mol
Entropy at 298.15 K (vibrations below 60 cm^-1 counted as 60): 394.3 J/(mol K)
Rotational constants (GHz): 2.147, 1.451, 1.206

CS(=O)(=O)[C@H]1[C@H](CO)CS[C@@]1(CCO)/C(Cl)=N\c1cscn1, C12H17ClN2O4S3

39
C12H17ClN2O4S3
C 1.529 1.347 -0.542
H 2.577 1.498 -0.289
N 0.862 -3.196 1.334
C -0.618 -0.059 -0.334
O 0.101 -0.906 -3.392
H -0.752 4.368 -1.262
O -2.034 0.042 2.670
C -1.142 0.418 -1.713
H 1.126 2.062 1.426
H 1.358 1.712 -1.552
H -1.606 -1.576 -2.418
H -0.552 1.267 -2.050
H 0.741 -0.998 -2.677
H 1.462 0.303 2.701
N -1.174 -2.462 0.322
H -0.320 3.881 0.950
H 2.741 -4.037 1.742
C 0.106 -3.014 0.206
C 0.599 2.016 0.474
H -1.804 -0.302 -3.609
C 0.629 -3.511 -0.956
Cl -3.170 -0.892 0.116
S 1.189 -0.425 -0.448
O -0.705 2.097 3.046
H -2.156 0.788 -1.569
H 1.192 4.024 0.028
O -0.471 3.469 -1.085
S 2.161 -4.195 -0.634
S -0.844 0.801 2.438
H 0.204 -3.486 -1.944
H 0.469 -1.176 2.483
C -1.463 -1.263 0.086
C 1.976 -3.795 1.021
H 0.402 -0.265 4.019
C 0.263 3.454 0.131
H -1.573 1.715 0.480
C -0.665 1.136 0.664
C 0.525 -0.191 2.939
C -1.163 -0.650 -2.801

Vibrational wavenumbers, cm⁻¹: 42, 47, 54, 64, 69, 85, 92, 104, 116, 135, 163, 170, 194, 198, 221, 226, 233, 240, 258, 272, 275, 288, 332, 338, 363, 370, 422, 448, 458, 468, 474, 493, 497, 528, 536, 599, 602, 627, 691, 699, 713, 719, 732, 772, 802, 827, 834, 866, 881, 892, 897, 919, 938, 961, 971, 975, 986, 1004, 1029, 1044, 1066, 1114, 1120, 1134, 1147, 1163, 1166, 1173, 1213, 1232, 1248, 1261, 1264, 1273, 1289, 1302, 1343, 1354, 1365, 1371, 1376, 1394, 1396, 1444, 1450, 1452, 1454, 1465, 1472, 1508, 1522, 1529, 1534, 1732, 3001, 3015, 3053, 3063, 3072, 3077, 3083, 3085, 3100, 3133, 3145, 3155, 3176, 3234, 3255, 3738, 3859
Zero-point energy: 185.6 kcal/mol
Entropy at 298.15 K (vibrations below 60 cm^-1 counted as 60): 659.1 J/(mol K)
Rotational constants (GHz): 0.299, 0.186, 0.170

C#CC[C@H]1CC[C@H](CO)C1, C9H14O

24
C9H14O
H -1.818 -0.324 -1.664
H 0.655 -0.098 1.271
H 1.168 2.498 -0.234
H -1.131 1.466 1.903
H -1.255 2.024 0.232
H 4.808 0.353 -0.294
C 3.850 0.752 -0.069
C 0.163 -0.037 -0.825
C -1.273 -2.153 -0.757
H -0.884 -2.540 -1.704
H 0.932 -0.781 -1.040
C -1.026 1.159 0.863
H -1.884 -0.765 1.290
H -2.954 0.252 0.326
C 2.769 1.218 0.192
H -2.294 -2.518 -0.642
H 1.477 2.245 1.476
C 1.441 1.742 0.507
H 0.231 0.713 -1.617
C -1.914 -0.025 0.488
C -1.264 -0.632 -0.774
H 0.379 -2.501 0.209
C 0.374 0.652 0.526
O -0.550 -2.701 0.337

Vibrational wavenumbers, cm⁻¹: 42, 70, 97, 153, 204, 246, 262, 291, 341, 357, 413, 436, 567, 579, 644, 647, 655, 787, 845, 865, 904, 932, 949, 955, 986, 1002, 1032, 1086, 1097, 1116, 1136, 1171, 1183, 1231, 1235, 1272, 1296, 1309, 1321, 1332, 1346, 1365, 1375, 1392, 1403, 1420, 1479, 1493, 1499, 1511, 1515, 2172, 3014, 3018, 3026, 3031, 3037, 3048, 3054, 3075, 3079, 3091, 3093, 3109, 3462, 3838
Zero-point energy: 132.9 kcal/mol
Entropy at 298.15 K (vibrations below 60 cm^-1 counted as 60): 421.3 J/(mol K)
Rotational constants (GHz): 2.098, 0.826, 0.669

O=C(O)CC=C=CCCCO, C8H12O3

23
C8H12O3
C 2.423 -1.910 -2.046
H 0.948 0.333 -2.837
H -1.489 3.018 0.408
O -2.172 -0.778 1.246
H -1.446 -0.296 3.130
O 2.739 -3.129 -1.557
C 0.851 0.017 -1.805
H 1.071 -1.622 -0.429
C -1.311 -0.017 2.082
H 3.574 -3.376 -1.974
H 0.943 2.287 0.572
C -1.500 1.480 1.911
C -1.255 1.954 0.478
H -2.515 1.753 2.214
H -0.301 -0.300 1.789
C 0.527 0.886 -0.883
H 0.334 -2.060 -1.950
O 3.120 -1.327 -2.832
C 0.170 1.731 0.050
H -0.819 1.994 2.596
H -3.074 -0.634 1.537
H -1.921 1.423 -0.200
C 1.105 -1.429 -1.500

Vibrational wavenumbers, cm⁻¹: 23, 24, 36, 53, 78, 147, 182, 232, 253, 266, 303, 380, 452, 511, 519, 537, 551, 638, 660, 723, 800, 858, 889, 893, 904, 950, 1001, 1037, 1072, 1087, 1116, 1149, 1157, 1178, 1213, 1220, 1290, 1311, 1317, 1357, 1382, 1393, 1406, 1426, 1455, 1475, 1482, 1493, 1514, 1820, 2033, 3018, 3031, 3042, 3048, 3064, 3106, 3109, 3114, 3132, 3168, 3772, 3842
Zero-point energy: 119.6 kcal/mol
Entropy at 298.15 K (vibrations below 60 cm^-1 counted as 60): 471.4 J/(mol K)
Rotational constants (GHz): 1.995, 0.437, 0.381

C=CC[C@](O)(CC(C)(C)C)OC, C10H20O2

32
C10H20O2
H -0.019 1.384 2.948
H 0.239 -1.844 -2.236
H -0.225 3.205 1.244
H 0.987 0.813 -1.821
C 0.082 -0.742 -0.661
C -0.864 1.159 0.982
O 0.588 -1.651 0.301
H -0.510 -0.269 2.585
C -0.334 -2.606 0.794
H 0.255 -3.345 1.331
H 1.772 0.509 -0.263
H 2.857 -1.542 -1.152
H -0.773 2.840 -0.392
H 0.816 2.302 0.155
H 3.235 -1.569 -3.555
C -0.218 2.445 0.461
H -2.209 2.294 2.251
H 0.967 0.376 1.883
C 1.315 0.035 -1.130
H -1.051 -2.161 1.486
C 2.517 -0.894 -3.113
C 2.310 -0.864 -1.795
H -2.762 0.651 1.912
H 1.981 -0.230 -3.779
O -0.487 -1.441 -1.746
H -0.874 -3.090 -0.018
C -0.054 0.626 2.163
C -2.265 1.522 1.483
H -2.885 1.898 0.668
H -1.475 0.641 -1.013
C -1.068 0.123 -0.142
H -1.848 -0.577 0.168

Vibrational wavenumbers, cm⁻¹: 48, 75, 104, 116, 124, 156, 209, 221, 230, 256, 260, 296, 307, 330, 343, 362, 386, 403, 424, 446, 455, 505, 554, 620, 703, 768, 796, 858, 904, 937, 947, 949, 958, 963, 967, 1012, 1034, 1048, 1064, 1089, 1108, 1144, 1166, 1183, 1225, 1232, 1260, 1281, 1291, 1308, 1325, 1338, 1383, 1401, 1407, 1426, 1435, 1456, 1468, 1479, 1480, 1487, 1490, 1494, 1505, 1515, 1518, 1523, 1528, 1687, 3021, 3027, 3031, 3034, 3044, 3063, 3083, 3096, 3099, 3100, 3102, 3106, 3122, 3129, 3136, 3140, 3142, 3176, 3234, 3762
Zero-point energy: 180.7 kcal/mol
Entropy at 298.15 K (vibrations below 60 cm^-1 counted as 60): 491.4 J/(mol K)
Rotational constants (GHz): 1.344, 0.619, 0.527

C=CCc1cccc(Cc2ccccc2)c1, C16H16

32
C16H16
C 0.494 -0.905 1.244
C -2.580 -1.472 -1.814
H -0.455 0.613 4.127
H 1.648 0.039 -0.299
H 1.072 -2.679 -2.101
H 2.490 3.160 1.457
C -0.729 -2.194 -3.166
C 0.356 -2.203 0.488
H -0.684 3.868 -1.067
H -2.218 -1.377 0.298
H -0.099 -2.949 1.144
C 0.047 -2.339 -2.018
H 2.864 2.152 0.081
H 0.789 2.485 3.099
C 1.315 1.382 1.334
C -1.802 -1.615 -0.673
H -2.648 -1.647 -3.955
C 1.196 0.161 0.679
C 0.009 0.487 3.158
C -0.479 -2.054 -0.762
H -0.642 -1.550 2.943
C 1.162 3.394 -0.184
C -0.133 3.196 -0.424
H 1.659 4.242 -0.642
H 1.343 -2.579 0.214
H -3.603 -1.133 -1.728
C -0.098 -0.731 2.491
H -0.304 -2.419 -4.134
C 2.036 2.530 0.687
H -0.670 2.362 0.007
C -2.044 -1.761 -3.066
C 0.710 1.537 2.582

Vibrational wavenumbers, cm⁻¹: 9, 17, 21, 58, 98, 124, 185, 216, 261, 275, 318, 387, 409, 434, 454, 466, 518, 558, 562, 615, 629, 675, 711, 715, 739, 769, 811, 835, 858, 896, 904, 922, 931, 937, 939, 947, 983, 986, 991, 1004, 1018, 1019, 1022, 1050, 1080, 1097, 1113, 1171, 1177, 1184, 1193, 1199, 1206, 1227, 1266, 1307, 1325, 1338, 1343, 1351, 1365, 1370, 1451, 1476, 1483, 1484, 1493, 1526, 1532, 1632, 1638, 1652, 1658, 1690, 3025, 3039, 3061, 3084, 3142, 3153, 3153, 3169, 3169, 3170, 3176, 3185, 3194, 3197, 3207, 3239
Zero-point energy: 169.6 kcal/mol
Entropy at 298.15 K (vibrations below 60 cm^-1 counted as 60): 497.6 J/(mol K)
Rotational constants (GHz): 0.813, 0.345, 0.289